Reaction enthalpies from bond strengths, computed (gas phase, 298.15 K, bond dissociation enthalpies in kcal/mol, machine-learned potential, ±0.5 kcal/mol)

CC(=O)c1nncs1 + F -> CF + O=Cc1nncs1; broken C-C in CC(=O)c1nncs1 89.8, F-H in F 136.3; formed C-F in CF 110.3, C-H in O=Cc1nncs1 93.3; ΔH 226.1 - 203.6 = 22.5 kcal/mol

C=CN(C)CC(=O)O + [H][H] -> C=C + CNCC(=O)O; broken C-N in C=CN(C)CC(=O)O 94.8, H-H in [H][H] 104.1; formed C-H in C=C 110.5, N-H in CNCC(=O)O 94.7; ΔH 198.9 - 205.2 = -6.3 kcal/mol

CB(C)CC(C)(C)C + BrBr -> CBr + CB(C)CC(C)(C)Br; broken C-C in CB(C)CC(C)(C)C 81.2, Br-Br in BrBr 46.0; formed C-Br in CBr 70.2, C-Br in CB(C)CC(C)(C)Br 66.2; ΔH 127.2 - 136.4 = -9.2 kcal/mol